# Reaction enthalpies from bond strengths, computed (isolated molecules, 298.15 K, bond dissociation enthalpies in kJ/mol, from a machine-learned potential, ±2 kJ/mol)

O=CC(O)C(=O)OCS + hydrogen ([H][H]) -> O=CCC(=O)OCS + water (O)
Broken: C-O in O=CC(O)C(=O)OCS 364.2, H-H in hydrogen ([H][H]) 435.4
Formed: C-H in O=CCC(=O)OCS 389.2, O-H in water (O) 496.4
ΔH = 799.6 - 885.6 = -86.0 kJ/mol

CC(CF)CS(C)(=O)=O + hydrogen sulfide (S) -> CS(=O)(=O)CS + CCCF
Broken: C-C in CC(CF)CS(C)(=O)=O 383.8, S-H in hydrogen sulfide (S) 380.5
Formed: C-S in CS(=O)(=O)CS 322.5, C-H in CCCF 416.9
ΔH = 764.3 - 739.4 = 24.9 kJ/mol

c1nc2c([nH]1)CC2 + chlorine (ClCl) -> hydrogen chloride (Cl) + Clc1nc2c([nH]1)CC2
Broken: H-C in c1nc2c([nH]1)CC2 486.2, Cl-Cl in chlorine (ClCl) 242.0
Formed: H-Cl in hydrogen chloride (Cl) 431.1, C-Cl in Clc1nc2c([nH]1)CC2 412.2
ΔH = 728.2 - 843.3 = -115.1 kJ/mol

O=CCOC(=O)CC=O + hydrogen chloride (Cl) -> O=CCC(=O)OC(Cl)C=O + hydrogen ([H][H])
Broken: C-H in O=CCOC(=O)CC=O 375.3, Cl-H in hydrogen chloride (Cl) 431.1
Formed: C-Cl in O=CCC(=O)OC(Cl)C=O 293.5, H-H in hydrogen ([H][H]) 435.4
ΔH = 806.4 - 728.9 = 77.5 kJ/mol